Calculated vibrations (isolated molecules, harmonic):

**C=C(F)N1C[C@H](C)[C@@H]([Si](C)(C)C)S[C@]1(C#N)C(F)F, C12H19F3N2SSi**

Harmonic vibrations (cm^-1): 24, 38, 58, 64, 80, 81, 117, 120, 133, 142, 153, 157, 164, 176, 195, 205, 215, 217, 237, 250, 257, 282, 291, 324, 348, 368, 392, 427, 444, 455, 477, 505, 570, 586, 633, 654, 667, 680, 681, 698, 706, 716, 733, 764, 786, 812, 828, 840, 866, 867, 877, 882, 942, 961, 982, 998, 1049, 1073, 1096, 1130, 1134, 1156, 1176, 1181, 1222, 1263, 1274, 1290, 1294, 1300, 1344, 1353, 1379, 1390, 1402, 1409, 1419, 1445, 1456, 1458, 1460, 1468, 1471, 1477, 1497, 1507, 1511, 1724, 2275, 3016, 3028, 3028, 3029, 3040, 3044, 3059, 3107, 3109, 3111, 3114, 3114, 3118, 3119, 3126, 3136, 3136, 3193, 3296
Zero-point energy: 778 kJ/mol
Entropy at 298.15 K (vibrations below 60 cm^-1 counted as 60): 653.3 J/(mol K)
Rotational constants (GHz): 0.481, 0.245, 0.208

**C=C(F)N1C[C@H](C)[C@@H]([Si](C)(C)C)S[C@@]1(C#N)C(F)F, C12H19F3N2SSi**

Harmonic vibrations (cm^-1): 32, 36, 44, 71, 84, 93, 105, 120, 126, 137, 144, 160, 161, 174, 180, 198, 200, 211, 226, 240, 256, 274, 282, 312, 318, 351, 399, 417, 424, 447, 499, 513, 563, 590, 620, 644, 654, 678, 684, 700, 711, 736, 755, 762, 782, 809, 864, 868, 870, 878, 894, 897, 929, 967, 972, 1013, 1074, 1084, 1100, 1123, 1151, 1158, 1176, 1187, 1215, 1223, 1272, 1292, 1294, 1302, 1316, 1341, 1383, 1390, 1411, 1414, 1417, 1421, 1456, 1457, 1462, 1469, 1470, 1476, 1500, 1508, 1511, 1737, 2271, 2986, 2992, 3028, 3028, 3031, 3035, 3047, 3093, 3106, 3107, 3108, 3108, 3110, 3115, 3120, 3127, 3136, 3188, 3297
Zero-point energy: 777 kJ/mol
Entropy at 298.15 K (vibrations below 60 cm^-1 counted as 60): 657.1 J/(mol K)
Rotational constants (GHz): 0.508, 0.227, 0.199

**C=C(N)C1CC1, C5H9N**

Harmonic vibrations (cm^-1): 66, 226, 264, 299, 432, 490, 578, 644, 726, 748, 808, 819, 840, 938, 960, 996, 1055, 1084, 1114, 1130, 1140, 1205, 1229, 1317, 1430, 1461, 1472, 1518, 1656, 1706, 3136, 3148, 3157, 3160, 3237, 3250, 3262, 3566, 3673
Zero-point energy: 347 kJ/mol
Entropy at 298.15 K (vibrations below 60 cm^-1 counted as 60): 331.4 J/(mol K)
Rotational constants (GHz): 6.410, 2.888, 2.220

**O=CCOC(=O)/C=C\B(O)O, C5H7BO5**

Harmonic vibrations (cm^-1): 28, 62, 83, 109, 140, 196, 244, 252, 310, 323, 382, 467, 536, 582, 623, 699, 732, 740, 786, 818, 828, 856, 877, 944, 1040, 1042, 1100, 1116, 1152, 1218, 1246, 1304, 1354, 1393, 1406, 1449, 1464, 1471, 1675, 1757, 1805, 2942, 3065, 3124, 3142, 3189, 3613, 3855
Zero-point energy: 344 kJ/mol
Entropy at 298.15 K (vibrations below 60 cm^-1 counted as 60): 436.7 J/(mol K)
Rotational constants (GHz): 2.656, 0.526, 0.493

**C=CO[C@H](S)/C=C\C#N, C6H7NOS**

Harmonic vibrations (cm^-1): 30, 76, 122, 171, 175, 186, 223, 324, 355, 384, 433, 545, 608, 665, 708, 735, 804, 850, 883, 932, 968, 992, 993, 1031, 1142, 1218, 1231, 1270, 1347, 1365, 1428, 1451, 1677, 1684, 2278, 2706, 3087, 3178, 3197, 3216, 3219, 3271
Zero-point energy: 306 kJ/mol
Entropy at 298.15 K (vibrations below 60 cm^-1 counted as 60): 412.8 J/(mol K)
Rotational constants (GHz): 1.900, 0.883, 0.800

**C#CCC(=O)/C=C(/O)C(=O)O, C7H6O4**

Harmonic vibrations (cm^-1): 26, 58, 110, 126, 186, 235, 294, 314, 341, 418, 446, 485, 534, 584, 631, 658, 672, 725, 769, 812, 815, 874, 946, 955, 1000, 1010, 1152, 1232, 1275, 1318, 1325, 1371, 1457, 1474, 1531, 1644, 1712, 1795, 2184, 2959, 3040, 3121, 3196, 3462, 3532
Zero-point energy: 316 kJ/mol
Entropy at 298.15 K (vibrations below 60 cm^-1 counted as 60): 422.9 J/(mol K)
Rotational constants (GHz): 2.141, 0.647, 0.516